# Conformers of Oc1ccncc1Cc1ccccc1, computed (isolated molecules, atoms numbered as in the SMILES, hydrogens last, ±0.4 kJ/mol)

conformer: shape | ΔE (kJ/mol)
1: H15-O1-C2-C3 -165°; C6-C7-C8-C9 124°; C7-C8-C9-C10 -46° | 0.00
2: H15-O1-C2-C3 0°; C6-C7-C8-C9 -96°; C7-C8-C9-C10 84° | 7.02
3: H15-O1-C2-C3 0°; C6-C7-C8-C9 -2°; C7-C8-C9-C10 90° | 7.57
4: H15-O1-C2-C3 -1°; C6-C7-C8-C9 -86°; C7-C8-C9-C10 -74° | 7.97
5: H15-O1-C2-C3 0°; C6-C7-C8-C9 57°; C7-C8-C9-C10 66° | 10.49